## Isomers (calculated, gas phase, 298.15 K)

### C8H8N2O2 (±0.2 kcal/mol)

| isomer | enthalpy above the lowest of these (kcal/mol) |
| --- | --- |
| CC(=O)c1ccc(/C=N/O)cn1 | 0.0 |
| CC(=O)c1ccc(/C=N\O)cn1 | 2.0 |

### C5H7NOS (±0.4 kcal/mol)

| isomer | enthalpy above the lowest of these (kcal/mol) |
| --- | --- |
| OCCc1ccsn1 | 0.0 |
| OCCc1ccns1 | 3.2 |

### C13H17NO (±0.2 kcal/mol)

| isomer | enthalpy above the lowest of these (kcal/mol) |
| --- | --- |
| C=CO[C@H](/C=C/CN)Cc1ccccc1 | 0.0 |
| C=CO[C@H](/C=C\CN)Cc1ccccc1 | 1.5 |

### C14H17N7O2 (±0.3 kcal/mol)

| isomer | enthalpy above the lowest of these (kcal/mol) |
| --- | --- |
| O=C(Cc1ccnc2ncnnc12)[C@H]1N[C@H](CO)N[C@@H]2NC[C@H]21 | 14.4 |
| O=C(Cc1ccnc2ncnnc12)[C@H]1N[C@@H](CO)N[C@H]2NC[C@H]21 | 0.3 |
| O=C(Cc1ccnc2ncnnc12)[C@H]1N[C@H](CO)N[C@H]2NC[C@H]21 | 0.0 |
| O=C(Cc1ccnc2ncnnc12)[C@H]1N[C@H](CO)N[C@H]2NC[C@@H]21 | 13.8 |

### C8H10N2O (±0.5 kcal/mol)

| isomer | enthalpy above the lowest of these (kcal/mol) |
| --- | --- |
| CC(C)c1ccc(C=O)nn1 | 5.0 |
| C#Cc1cnc(C)n1COC | 27.4 |
| C=C(C)[C@H]1NC(=O)[C@H]1CC#N | 0.0 |
| Nc1ccc([C@H]2N[C@H]2O)cc1 | 0.3 |
| CN(C)c1ccc(CC#N)o1 | 7.7 |

### C5H9BF3NO3 (±0.2 kcal/mol)

| isomer | enthalpy above the lowest of these (kcal/mol) |
| --- | --- |
| CN(/C=C\OC(F)(F)F)CB(O)O | 0.9 |
| CN(/C=C/OC(F)(F)F)CB(O)O | 0.0 |